Vibrations (calculated, isolated molecules, harmonic)

C=C[C@@H](O)C[C@@H](C=C)c1ccc(OC)cc1, C14H18O2

Frequencies (harmonic, cm-1): 34, 39, 48, 76, 86, 89, 126, 148, 179, 199, 236, 257, 276, 308, 322, 348, 367, 399, 425, 438, 470, 520, 530, 563, 584, 642, 653, 707, 737, 763, 823, 829, 848, 889, 931, 948, 950, 954, 979, 981, 996, 1022, 1028, 1032, 1053, 1084, 1088, 1126, 1147, 1165, 1183, 1195, 1210, 1214, 1231, 1269, 1287, 1296, 1307, 1328, 1330, 1336, 1348, 1372, 1378, 1424, 1453, 1456, 1468, 1479, 1482, 1506, 1518, 1552, 1629, 1662, 1688, 1691, 3016, 3020, 3033, 3048, 3086, 3087, 3140, 3142, 3153, 3156, 3156, 3173, 3177, 3202, 3216, 3236, 3240, 3838
Zero-point energy: 7.864 eV
Entropy at 298.15 K (vibrations below 60 cm^-1 counted as 60): 543.6 J/(mol K)
Rotational constants (GHz): 0.694, 0.312, 0.254

C=C[C@@H](O)C[C@H](C=C)c1ccccc1, C13H16O

Frequencies (harmonic, cm-1): 32, 39, 64, 72, 80, 117, 178, 205, 254, 291, 324, 328, 336, 365, 410, 411, 454, 534, 542, 610, 628, 688, 711, 712, 767, 801, 858, 867, 924, 934, 951, 953, 974, 987, 1005, 1015, 1019, 1023, 1041, 1052, 1070, 1086, 1097, 1129, 1164, 1174, 1201, 1222, 1233, 1267, 1285, 1307, 1320, 1325, 1348, 1350, 1364, 1384, 1417, 1460, 1469, 1488, 1495, 1532, 1632, 1652, 1689, 1690, 3019, 3043, 3047, 3093, 3137, 3138, 3146, 3150, 3171, 3174, 3186, 3194, 3206, 3233, 3234, 3834
Zero-point energy: 6.969 eV
Entropy at 298.15 K (vibrations below 60 cm^-1 counted as 60): 496.4 J/(mol K)
Rotational constants (GHz): 0.779, 0.529, 0.425

C=C[C@@H](O)C[C@@H](C=C)c1cccs1, C11H14OS

Frequencies (harmonic, cm-1): 30, 44, 52, 78, 95, 126, 166, 184, 255, 275, 312, 315, 351, 397, 458, 464, 522, 558, 590, 630, 656, 698, 709, 710, 760, 844, 859, 881, 914, 940, 942, 951, 966, 1013, 1020, 1022, 1051, 1072, 1084, 1098, 1104, 1150, 1196, 1225, 1253, 1277, 1299, 1320, 1324, 1332, 1355, 1367, 1408, 1424, 1451, 1468, 1476, 1487, 1581, 1689, 1692, 3016, 3035, 3044, 3087, 3138, 3141, 3153, 3154, 3208, 3224, 3236, 3240, 3254, 3838
Zero-point energy: 6.059 eV
Entropy at 298.15 K (vibrations below 60 cm^-1 counted as 60): 491.1 J/(mol K)
Rotational constants (GHz): 0.925, 0.506, 0.418

C=C[C@@H](S)C[C@H](C=C)C(=O)OC, C9H14O2S

Frequencies (harmonic, cm-1): 16, 36, 67, 78, 82, 110, 148, 159, 192, 220, 220, 272, 294, 313, 329, 349, 426, 460, 482, 645, 646, 722, 767, 787, 853, 891, 929, 939, 947, 966, 978, 1016, 1026, 1047, 1059, 1106, 1150, 1162, 1186, 1203, 1225, 1232, 1274, 1285, 1317, 1318, 1352, 1366, 1386, 1461, 1465, 1479, 1488, 1496, 1508, 1686, 1694, 1792, 2711, 3033, 3067, 3076, 3086, 3096, 3143, 3144, 3149, 3158, 3170, 3182, 3239, 3239
Zero-point energy: 5.802 eV
Entropy at 298.15 K (vibrations below 60 cm^-1 counted as 60): 507.8 J/(mol K)
Rotational constants (GHz): 1.133, 0.431, 0.411

C=C[C@@H](S)C[C@H](C=C)C(F)F, C8H12F2S

Frequencies (harmonic, cm-1): 30, 73, 78, 92, 109, 118, 194, 218, 239, 263, 300, 333, 366, 424, 462, 531, 553, 603, 675, 701, 753, 846, 892, 938, 955, 963, 973, 1011, 1017, 1027, 1030, 1089, 1116, 1138, 1174, 1188, 1241, 1278, 1287, 1319, 1327, 1332, 1358, 1396, 1408, 1416, 1456, 1467, 1496, 1685, 1693, 2694, 3042, 3050, 3067, 3099, 3103, 3142, 3152, 3155, 3167, 3238, 3246
Zero-point energy: 5.008 eV
Entropy at 298.15 K (vibrations below 60 cm^-1 counted as 60): 469.9 J/(mol K)
Rotational constants (GHz): 1.111, 0.607, 0.508

C=C[C@@H](CC)C[C@@H](S)C=C, C9H16S

Frequencies (harmonic, cm-1): 30, 64, 73, 90, 110, 142, 215, 225, 237, 254, 286, 303, 310, 349, 433, 492, 515, 647, 690, 771, 806, 831, 874, 892, 934, 936, 950, 964, 1018, 1022, 1028, 1049, 1066, 1120, 1130, 1160, 1206, 1228, 1261, 1287, 1301, 1318, 1321, 1342, 1356, 1381, 1388, 1418, 1461, 1463, 1491, 1492, 1505, 1512, 1686, 1692, 2705, 3018, 3022, 3032, 3038, 3066, 3074, 3092, 3111, 3124, 3124, 3141, 3143, 3153, 3233, 3237
Zero-point energy: 6.164 eV
Entropy at 298.15 K (vibrations below 60 cm^-1 counted as 60): 471.2 J/(mol K)
Rotational constants (GHz): 1.508, 0.603, 0.528